**Computed enthalpies of isomers (gas phase, 298.15 K)**

**C14H24N2O2S (±1.2 kJ/mol)**

isomer: enthalpy above the lowest of these (kJ/mol)
S[C@@H]1CCC[C@@H](/C=N/[C@@H]2CCO[C@@H]3CCC[C@H]3O2)N1: 0
S[C@@H]1CCC[C@@H](/C=N/[C@H]2CCO[C@H]3CCC[C@@H]3O2)N1: 11
S[C@@H]1CCC[C@@H](/C=N\[C@@H]2CCO[C@H]3CCC[C@@H]3O2)N1: 28
S[C@@H]1CCC[C@@H](/C=N\[C@H]2CCO[C@@H]3CCC[C@@H]3O2)N1: 31

**C12H11N7O5 (±4 kJ/mol)**

C#C[C@@](NO)(C(=O)O)c1nn(C)c(C(C)=O)c1C(=O)c1nn[nH]n1: 0
O=[N+]([O-])c1cc2[nH]cnc2c(NCOCc2cn[nH]c2)c1[N+](=O)[O-]: 107

**C6H10ClN3O2S (±2 kJ/mol)**

CC(=O)N[C@@H]1CN(C(N)=O)[C@H](Cl)S1: 0
N#C[C@@H]1CNC[C@@H](S(N)(=O)=O)[C@@H]1Cl: 153
CCn1ccnc1S(=O)(=O)NCCl: 179
NC[C@@]1(Cl)C[C@@H]1/C(=N/O)SC(N)=O: 300

**C14H16O3 (±1.1 kJ/mol)**

O=C(O)C[C@@H]1C=CCC[C@H]1Oc1ccccc1: 0
O=C(O)C[C@@H]1C=CCC[C@@H]1Oc1ccccc1: 1

**C6H6FNO2 (±0.8 kJ/mol)**

N#CC[C@@H]1COC(=O)[C@@H]1F: 0
N#CC[C@@H]1COC(=O)[C@H]1F: 0

**C14H26F3N3 (±1.3 kJ/mol)**

CN1C[C@@H]2CC[C@@H](N)C[C@H]2N[C@]1(C(C)(C)C)C(F)(F)F: 0
CN1C[C@@H]2CC[C@@H](N)C[C@@H]2N[C@@]1(C(C)(C)C)C(F)(F)F: 5
CN1C[C@@H]2CC[C@@H](N)C[C@H]2N[C@@]1(C(C)(C)C)C(F)(F)F: 17
CN1C[C@@H]2CC[C@@H](N)C[C@@H]2N[C@]1(C(C)(C)C)C(F)(F)F: 19

**C15H18N4O5 (±4 kJ/mol)**

CC(=O)[C@@H]1OCC[C@@H](NC(=O)C/C=N/OC=O)Cc2ncncc21: 0
O=C/C=C/c1c(O)ncc2c1CC[C@@](NO)(NC(=O)C/C=N\O)C2: 100

**C13H14N2O2 (±1.1 kJ/mol)**

CO/C(Cc1ccncc1)=N/Cc1ccco1: 0
CO/C(Cc1ccncc1)=N\Cc1ccco1: 17